Electron affinities of radicals, calculated (gas phase, 298.15 K, ±0.8 kcal/mol)

| radical | anion | electron affinity (kcal/mol) |
| --- | --- | --- |
| [NH]C1CC(C(=O)Nc2ncccn2)Cc2cc3ccccc3cc21 | [NH-]C1CC(C(=O)Nc2ncccn2)Cc2cc3ccccc3cc21 | 32.1 |
| NC1C[C](C(=O)Nc2ncccn2)Cc2cc3ccccc3cc21 | NC1C[C-](C(=O)Nc2ncccn2)Cc2cc3ccccc3cc21 | 48.0 |
| NC1CC(C(=O)[N]c2ncccn2)Cc2cc3ccccc3cc21 | NC1CC(C(=O)[N-]c2ncccn2)Cc2cc3ccccc3cc21 | 74.9 |